# Bonds broken and formed (calculated, gas phase, 298.15 K, bond dissociation enthalpies in kJ/mol, ±2 kJ/mol)

COC(=O)c1cc(N(C)C)on1 + N -> CN(C)N + COC(=O)c1ccon1
Broken: N-C in COC(=O)c1cc(N(C)C)on1 446.6, N-H in N 448.6
Formed: N-N in CN(C)N 260.9, C-H in COC(=O)c1ccon1 499.6
ΔH = 895.2 - 760.5 = 134.7 kJ/mol

CCc1ncc(S)cn1 + C -> Cc1ncc(S)cn1 + CC
Broken: C-C in CCc1ncc(S)cn1 427.8, C-H in C 438.0
Formed: C-C in Cc1ncc(S)cn1 432.1, C-H in CC 422.8
ΔH = 865.8 - 854.9 = 10.9 kJ/mol